## Computed molecules in contact (gas phase, best geometry found, against the relaxed molecules far apart, ±0.004 eV)

pair                                              binding energy (eV)  closest contact
COCCl with hydrogen cyanide, C#N                  0.189                O···H 2.05 Å
N[C@@H]1COC1=O with uracil, O=c1cc[nH]c(=O)[nH]1  0.494                O···H 1.96 Å
O=CC[C@@H](O)F with fluoroform, FC(F)F            0.100                O···H 2.43 Å
Sc1cc[nH]n1 with water, O                         0.360                N···H 2.08 Å

12
COCCl and C#N, binding energy 0.189 eV
C 1.1337 0.8481 0.2694
O -0.1041 0.2813 -0.1480
C -1.2006 0.8501 0.4612
Cl -1.3164 0.4281 2.2081
H 1.9080 0.3834 -0.3316
H 1.1313 1.9256 0.0970
H 1.3091 0.6446 1.3244
H -2.0912 0.4544 -0.0107
H -1.1714 1.9378 0.4221
C 0.1280 -2.5616 -1.4175
N 0.2996 -3.5808 -1.9301
H -0.0260 -1.6108 -0.9443

23
N[C@@H]1COC1=O and O=c1cc[nH]c(=O)[nH]1, binding energy 0.494 eV
N 0.6416 -3.0220 1.1160
C 0.8601 -2.0284 2.1239
C -0.3667 -1.3038 2.6928
O 0.2668 -0.0074 2.4190
C 1.2931 -0.6042 1.7570
O 2.1426 -0.0691 1.1092
H 0.2291 -2.5948 0.2958
H 1.5114 -3.4572 0.8457
H 1.5024 -2.4215 2.9105
H -1.2558 -1.4154 2.0804
H -0.5746 -1.4120 3.7519
O -0.6083 -0.7583 -0.4338
C -0.5989 0.2872 -1.0659
C -1.6275 0.6824 -2.0110
C -1.5220 1.8628 -2.6449
N -0.4646 2.7021 -2.4246
C 0.5699 2.4156 -1.5506
O 1.4963 3.1702 -1.3745
N 0.4347 1.1996 -0.9145
H -2.4556 0.0160 -2.1769
H -2.2558 2.2126 -3.3546
H -0.3889 3.5841 -2.8990
H 1.1706 0.9614 -0.2519

16
O=CC[C@@H](O)F and FC(F)F, binding energy 0.100 eV
O -0.5242 -0.4352 -0.5575
C 0.4309 0.2812 -0.3686
C 0.3303 1.7063 0.0953
C -1.0453 2.0678 0.5890
O -1.2032 1.5310 1.8468
F -1.1362 3.4508 0.6569
H 1.4507 -0.0896 -0.5592
H 0.6032 2.3504 -0.7435
H 1.0583 1.8850 0.8878
H -1.8286 1.7437 -0.0946
H -2.1310 1.5622 2.0880
F 1.0148 -3.0328 0.5104
C 0.7350 -3.1914 -0.7819
F 1.6584 -2.5316 -1.4862
F 0.8403 -4.4861 -1.0752
H -0.2536 -2.8117 -1.0076